Conformers (calculated, gas phase, atoms numbered as in the SMILES, hydrogens last, ±0.4 kJ/mol)

CSc1ccc(NN)cc1C[C@H]1CS[C@H](Cl)CC[C@H]1SC

conformer	shape	ΔE (kJ/mol)
1	C1-S2-C3-C4 92°; C5-C6-N7-N8 -24°; C6-N7-N8-H28 -35°; C9-C10-C11-C12 102°; C10-C11-C12-C13 -178°	0.0
2	C1-S2-C3-C4 71°; C5-C6-N7-N8 -24°; C6-N7-N8-H28 -34°; C9-C10-C11-C12 -107°; C10-C11-C12-C13 67°	2.3
3	C1-S2-C3-C4 -89°; C5-C6-N7-N8 158°; C6-N7-N8-H28 -34°; C9-C10-C11-C12 -104°; C10-C11-C12-C13 66°	7.0
4	C1-S2-C3-C4 -91°; C5-C6-N7-N8 -159°; C6-N7-N8-H28 -83°; C9-C10-C11-C12 -104°; C10-C11-C12-C13 69°	12.0
5	C1-S2-C3-C4 67°; C5-C6-N7-N8 -23°; C6-N7-N8-H28 148°; C9-C10-C11-C12 -47°; C10-C11-C12-C13 178°	13.4

CSc1ccc(NN)cc1C[C@H]1CS[C@@H](Cl)CC[C@@H]1SC

conformer	shape	ΔE (kJ/mol)
1	C1-S2-C3-C4 -1°; C5-C6-N7-N8 156°; C6-N7-N8-H28 -34°; C9-C10-C11-C12 -100°; C10-C11-C12-C13 58°	0.0
2	C1-S2-C3-C4 -13°; C5-C6-N7-N8 -159°; C6-N7-N8-H28 90°; C9-C10-C11-C12 75°; C10-C11-C12-C13 69°	5.6
3	C1-S2-C3-C4 -102°; C5-C6-N7-N8 -23°; C6-N7-N8-H28 -35°; C9-C10-C11-C12 -105°; C10-C11-C12-C13 67°	11.4
4	C1-S2-C3-C4 73°; C5-C6-N7-N8 22°; C6-N7-N8-H28 -149°; C9-C10-C11-C12 -104°; C10-C11-C12-C13 53°	12.6

CS/C=C\C(=O)CB(O)O

conformer	shape	ΔE (kJ/mol)
1	C1-S2-C3-C4 179°; C3-C4-C5-O6 179°; C4-C5-C7-B8 -176°; C5-C7-B8-O9 -2°; C7-B8-O9-H18 0°; hydrogen bond O9-H···O6 1.83 Å	0.0
2	C1-S2-C3-C4 -180°; C3-C4-C5-O6 -164°; C4-C5-C7-B8 -130°; C5-C7-B8-O9 -32°; C7-B8-O9-H18 2°; hydrogen bond O9-H···O6 1.95 Å	7.3
3	C1-S2-C3-C4 -177°; C3-C4-C5-O6 159°; C4-C5-C7-B8 112°; C5-C7-B8-O9 40°; C7-B8-O9-H18 -3°; hydrogen bond O9-H···O6 2.10 Å	16.6
4	C1-S2-C3-C4 21°; C3-C4-C5-O6 23°; C4-C5-C7-B8 -80°; C5-C7-B8-O9 57°; C7-B8-O9-H18 -179°	39.2

COc1ccc(/C(O)=C/C(=O)CP(C)C)cc1

conformer	shape	ΔE (kJ/mol)
1	C1-O2-C3-C4 0°; C5-C6-C7-O8 13°; C6-C7-O8-H23 -180°; C7-C9-C10-O11 -1°; C9-C10-C12-P13 -93°; hydrogen bond O8-H···O11 1.60 Å	0.0
2	C1-O2-C3-C4 0°; C5-C6-C7-O8 13°; C6-C7-O8-H23 -179°; C7-C9-C10-O11 0°; C9-C10-C12-P13 -92°; hydrogen bond O8-H···O11 1.60 Å	0.0
3	C1-O2-C3-C4 0°; C5-C6-C7-O8 14°; C6-C7-O8-H23 180°; C7-C9-C10-O11 0°; C9-C10-C12-P13 -69°; hydrogen bond O8-H···O11 1.62 Å	2.1
4	C1-O2-C3-C4 -180°; C5-C6-C7-O8 -169°; C6-C7-O8-H23 -179°; C7-C9-C10-O11 0°; C9-C10-C12-P13 72°; hydrogen bond O8-H···O11 1.61 Å	2.5
5	C1-O2-C3-C4 179°; C5-C6-C7-O8 -13°; C6-C7-O8-H23 179°; C7-C9-C10-O11 1°; C9-C10-C12-P13 -74°; hydrogen bond O8-H···O11 1.61 Å	3.2